**Conformers, calculated (gas phase, atoms numbered as in the SMILES, hydrogens last, machine-learned potential, ±0.1 kcal/mol)**

NC(=O)C/N=C\CF

conformer: shape, ΔE (kcal/mol)
- 1: H9-N1-C2-O3 -179°; N1-C2-C4-N5 -2°; C2-C4-N5-C6 -177°; N5-C6-C7-F8 -179°, 0.00
- 2: H9-N1-C2-O3 -180°; N1-C2-C4-N5 -11°; C2-C4-N5-C6 -156°; N5-C6-C7-F8 -52°, 1.81
- 3: H9-N1-C2-O3 -170°; N1-C2-C4-N5 -129°; C2-C4-N5-C6 -75°; N5-C6-C7-F8 -141°, 2.51

COC(=O)C/C(=N/CC(C)(C)C)OC

- 1: C1-O2-C3-O4 7°; O2-C3-C5-C6 84°; C3-C5-C6-N7 0°; C6-N7-C8-C9 173°; N7-C8-C9-C10 -179°, 0.00
- 2: C1-O2-C3-O4 -1°; O2-C3-C5-C6 -174°; C3-C5-C6-N7 102°; C6-N7-C8-C9 105°; N7-C8-C9-C10 177°, 0.04
- 3: C1-O2-C3-O4 0°; O2-C3-C5-C6 -163°; C3-C5-C6-N7 99°; C6-N7-C8-C9 106°; N7-C8-C9-C10 -64°, 0.06
- 4: C1-O2-C3-O4 7°; O2-C3-C5-C6 82°; C3-C5-C6-N7 3°; C6-N7-C8-C9 119°; N7-C8-C9-C10 -61°, 0.58
- 5: C1-O2-C3-O4 0°; O2-C3-C5-C6 154°; C3-C5-C6-N7 -97°; C6-N7-C8-C9 111°; N7-C8-C9-C10 57°, 0.63

CC(C)(C)/C=C(/CC#N)C1CC1

- 1: C1-C2-C5-C6 56°; C5-C6-C7-C8 -104°; C5-C6-C10-C11 165°, 0.00
- 2: C1-C2-C5-C6 32°; C5-C6-C7-C8 123°; C5-C6-C10-C11 139°, 0.83
- 3: C1-C2-C5-C6 91°; C5-C6-C7-C8 -3°; C5-C6-C10-C11 -141°, 0.90

CC(C)(C)/C=C(\CC#N)C1CC1

- 1: C1-C2-C5-C6 -65°; C5-C6-C7-C8 -113°; C5-C6-C10-C11 -100°, 0.00
- 2: C1-C2-C5-C6 143°; C5-C6-C7-C8 74°; C5-C6-C10-C11 30°, 0.58
- 3: C1-C2-C5-C6 112°; C5-C6-C7-C8 -85°; C5-C6-C10-C11 -101°, 0.60
- 4: C1-C2-C5-C6 -24°; C5-C6-C7-C8 96°; C5-C6-C10-C11 -99°, 0.65

C[C@@]12CCSC[C@@]13[C@@H](C(=O)[C@H]1CCCCN1)CCN[C@@H]3C2

- 1: C7-C8-C9-O10 55°; C8-C9-C11-C12 58°, 0.00
- 2: C7-C8-C9-O10 48°; C8-C9-C11-C12 75°; hydrogen bond N16-H···O10 2.12 Å, 0.18
- 3: C7-C8-C9-O10 75°; C8-C9-C11-C12 32°, 0.80
- 4: C7-C8-C9-O10 100°; C8-C9-C11-C12 160°, 1.50
- 5: C7-C8-C9-O10 89°; C8-C9-C11-C12 -76°, 1.65